Conformers, computed (gas phase, atoms numbered as in the SMILES, hydrogens last, machine-learned potential, ±0.1 kcal/mol)

CC(C)CC(=S)OCc1ccc(C#N)cc1

| conformer | shape | relative energy (kcal/mol) |
| --- | --- | --- |
| 1 | C1-C2-C4-C5 60°; C2-C4-C5-S6 73°; C4-C5-O7-C8 176°; C5-O7-C8-C9 -83°; O7-C8-C9-C10 120° | 0.00 |
| 2 | C1-C2-C4-C5 59°; C2-C4-C5-S6 -113°; C4-C5-O7-C8 -175°; C5-O7-C8-C9 79°; O7-C8-C9-C10 49° | 0.02 |
| 3 | C1-C2-C4-C5 179°; C2-C4-C5-S6 -74°; C4-C5-O7-C8 -177°; C5-O7-C8-C9 179°; O7-C8-C9-C10 -100° | 0.68 |
| 4 | C1-C2-C4-C5 58°; C2-C4-C5-S6 75°; C4-C5-O7-C8 178°; C5-O7-C8-C9 179°; O7-C8-C9-C10 -49° | 0.70 |
| 5 | C1-C2-C4-C5 59°; C2-C4-C5-S6 -120°; C4-C5-O7-C8 -179°; C5-O7-C8-C9 179°; O7-C8-C9-C10 -138° | 0.80 |

CC(C)COC(=S)CC(=O)O

| conformer | shape | relative energy (kcal/mol) |
| --- | --- | --- |
| 1 | C1-C2-C4-O5 177°; C2-C4-O5-C6 -85°; C4-O5-C6-S7 -5°; O5-C6-C8-C9 -76°; C6-C8-C9-O10 1° | 0.00 |
| 2 | C1-C2-C4-O5 175°; C2-C4-O5-C6 176°; C4-O5-C6-S7 4°; O5-C6-C8-C9 72°; C6-C8-C9-O10 2° | 0.17 |
| 3 | C1-C2-C4-O5 -176°; C2-C4-O5-C6 180°; C4-O5-C6-S7 3°; O5-C6-C8-C9 76°; C6-C8-C9-O10 4° | 0.38 |
| 4 | C1-C2-C4-O5 63°; C2-C4-O5-C6 -177°; C4-O5-C6-S7 -4°; O5-C6-C8-C9 -73°; C6-C8-C9-O10 -3° | 0.49 |
| 5 | C1-C2-C4-O5 -174°; C2-C4-O5-C6 -180°; C4-O5-C6-S7 2°; O5-C6-C8-C9 52°; C6-C8-C9-O10 -130° | 0.83 |

CC(C)COC(=S)CC(C)(C)C

| conformer | shape | relative energy (kcal/mol) |
| --- | --- | --- |
| 1 | C1-C2-C4-O5 -174°; C2-C4-O5-C6 -178°; C4-O5-C6-S7 -1°; O5-C6-C8-C9 -87°; C6-C8-C9-C10 -64° | 0.00 |
| 2 | C1-C2-C4-O5 62°; C2-C4-O5-C6 179°; C4-O5-C6-S7 1°; O5-C6-C8-C9 86°; C6-C8-C9-C10 -60° | 0.25 |
| 3 | C1-C2-C4-O5 171°; C2-C4-O5-C6 -88°; C4-O5-C6-S7 0°; O5-C6-C8-C9 -94°; C6-C8-C9-C10 171° | 0.50 |
| 4 | C1-C2-C4-O5 -61°; C2-C4-O5-C6 -88°; C4-O5-C6-S7 1°; O5-C6-C8-C9 84°; C6-C8-C9-C10 -60° | 0.81 |
| 5 | C1-C2-C4-O5 -61°; C2-C4-O5-C6 -86°; C4-O5-C6-S7 1°; O5-C6-C8-C9 -70°; C6-C8-C9-C10 -45° | 0.95 |

CC(C)COC(=S)CC(F)F

| conformer | shape | relative energy (kcal/mol) |
| --- | --- | --- |
| 1 | C1-C2-C4-O5 -174°; C2-C4-O5-C6 -176°; C4-O5-C6-S7 -1°; O5-C6-C8-C9 -107°; C6-C8-C9-F10 64° | 0.00 |
| 2 | C1-C2-C4-O5 178°; C2-C4-O5-C6 -85°; C4-O5-C6-S7 -3°; O5-C6-C8-C9 -107°; C6-C8-C9-F10 63° | 0.08 |
| 3 | C1-C2-C4-O5 -62°; C2-C4-O5-C6 -171°; C4-O5-C6-S7 -2°; O5-C6-C8-C9 -99°; C6-C8-C9-F10 62° | 0.41 |
| 4 | C1-C2-C4-O5 -177°; C2-C4-O5-C6 -179°; C4-O5-C6-S7 -1°; O5-C6-C8-C9 -50°; C6-C8-C9-F10 -179° | 0.64 |
| 5 | C1-C2-C4-O5 174°; C2-C4-O5-C6 179°; C4-O5-C6-S7 -1°; O5-C6-C8-C9 -52°; C6-C8-C9-F10 -180° | 0.68 |

CC(C)COC(=S)CCC(=O)O

| conformer | shape | relative energy (kcal/mol) |
| --- | --- | --- |
| 1 | C1-C2-C4-O5 60°; C2-C4-O5-C6 -179°; C4-O5-C6-S7 -3°; O5-C6-C8-C9 -21°; C6-C8-C9-C10 -61° | 0.00 |
| 2 | C1-C2-C4-O5 -61°; C2-C4-O5-C6 179°; C4-O5-C6-S7 0°; O5-C6-C8-C9 -76°; C6-C8-C9-C10 178° | 0.29 |
| 3 | C1-C2-C4-O5 62°; C2-C4-O5-C6 179°; C4-O5-C6-S7 0°; O5-C6-C8-C9 75°; C6-C8-C9-C10 -178° | 0.51 |
| 4 | C1-C2-C4-O5 -63°; C2-C4-O5-C6 176°; C4-O5-C6-S7 1°; O5-C6-C8-C9 -68°; C6-C8-C9-C10 77° | 0.55 |
| 5 | C1-C2-C4-O5 176°; C2-C4-O5-C6 -87°; C4-O5-C6-S7 -1°; O5-C6-C8-C9 -89°; C6-C8-C9-C10 178° | 0.58 |

CC(C)COC(=S)CCF

| conformer | shape | relative energy (kcal/mol) |
| --- | --- | --- |
| 1 | C1-C2-C4-O5 173°; C2-C4-O5-C6 175°; C4-O5-C6-S7 1°; O5-C6-C8-C9 109°; C6-C8-C9-F10 -63° | 0.00 |
| 2 | C1-C2-C4-O5 63°; C2-C4-O5-C6 -172°; C4-O5-C6-S7 -2°; O5-C6-C8-C9 -103°; C6-C8-C9-F10 64° | 0.35 |
| 3 | C1-C2-C4-O5 -63°; C2-C4-O5-C6 179°; C4-O5-C6-S7 1°; O5-C6-C8-C9 51°; C6-C8-C9-F10 61° | 0.48 |
| 4 | C1-C2-C4-O5 64°; C2-C4-O5-C6 -180°; C4-O5-C6-S7 2°; O5-C6-C8-C9 49°; C6-C8-C9-F10 62° | 0.56 |
| 5 | C1-C2-C4-O5 -59°; C2-C4-O5-C6 -85°; C4-O5-C6-S7 -1°; O5-C6-C8-C9 -81°; C6-C8-C9-F10 178° | 0.82 |